**Computed bond dissociation enthalpies of CC(=O)NCS(=O)(=O)NCC(C)(C)C (isolated molecules, 298.15 K, from a machine-learned potential, ±0.03 eV)**

bond	radicals formed	bond dissociation enthalpy (eV)
N-H	CC(=O)[N]CS(=O)(=O)NCC(C)(C)C + hydrogen atom, [H]	4.762
N-H	CC(=O)NCS(=O)(=O)[N]CC(C)(C)C + hydrogen atom, [H]	4.385
C-H	[CH2]C(C)(C)CNS(=O)(=O)CNC(C)=O + hydrogen atom, [H]	4.360
C-N	CC([NH])=O + [CH2]S(=O)(=O)NCC(C)(C)C	4.270
C-N	acetyl radical, C[C]=O + CC(C)(C)CNS(=O)(=O)C[NH]	4.265
C-H	[CH2]C(=O)NCS(=O)(=O)NCC(C)(C)C + hydrogen atom, [H]	4.235
C-H	CC(=O)N[CH]S(=O)(=O)NCC(C)(C)C + hydrogen atom, [H]	4.150
C-H	CC(=O)NCS(=O)(=O)N[CH]C(C)(C)C + hydrogen atom, [H]	4.143
C-N	CC(=O)NCS([NH])(=O)=O + [CH2]C(C)(C)C	3.979
C-C	methyl radical, [CH3] + CC(C)(C)CNS(=O)(=O)CN[C]=O	3.914
C-C	C[C](C)CNS(=O)(=O)CNC(C)=O + methyl radical, [CH3]	3.792
C-C	[CH2]NS(=O)(=O)CNC(C)=O + tert-butyl radical, C[C](C)C	3.620
N-S	CC(=O)NC[S](=O)=O + CC(C)(C)C[NH]	3.253
C-S	[CH2]NC(C)=O + CC(C)(C)CN[S](=O)=O	2.980